Bond lengths and angles (calculated, isolated molecules, atoms numbered as in the SMILES, hydrogens last)

**CC(=O)Nc1ccc(Br)nn1**

bond	length (Å)
C1-C2	1.507
C2=O3	1.214
C2-N4	1.374
N4-C5	1.391
C5:C6	1.404
C6:C7	1.372
C7:C8	1.397
C8-Br9	1.883
C8:N10	1.316
N10:N11	1.332
N11:C5	1.330

angle	value (degrees)
C1-C2-O3	122.5
C1-C2-N4	114.2
O3-C2-N4	123.3
C2-N4-C5	128.1
N4-C5-C6	124.3
N4-C5-N11	112.2
C6-C5-N11	123.5
C5-C6-C7	116.1
C6-C7-C8	117.3
C7-C8-Br9	119.5
C7-C8-N10	124.3
Br9-C8-N10	116.1
C8-N10-N11	118.7
N10-N11-C5	120.1

**CC(=O)Nc1ccc(C)nn1**

bond	length (Å)
C1-C2	1.508
C2=O3	1.215
C2-N4	1.371
N4-C5	1.395
C5:C6	1.402
C6:C7	1.371
C7:C8	1.402
C8-C9	1.497
C8:N10	1.330
N10:N11	1.331
N11:C5	1.328

angle	value (degrees)
C1-C2-O3	122.2
C1-C2-N4	114.3
O3-C2-N4	123.5
C2-N4-C5	128.2
N4-C5-C6	124.4
N4-C5-N11	112.3
C6-C5-N11	123.4
C5-C6-C7	115.7
C6-C7-C8	119.2
C7-C8-C9	121.8
C7-C8-N10	121.6
C9-C8-N10	116.6
C8-N10-N11	120.0
N10-N11-C5	120.2